Enthalpies of isomers (computed, gas phase, 298.15 K, from a machine-learned potential, ±0.3 kcal/mol):

C12H14F3NO:

isomer: enthalpy above the lowest of these (kcal/mol)
C/N=C(\CCOC)c1ccc(C(F)(F)F)cc1: 0.0
C/N=C(/CCOC)c1ccc(C(F)(F)F)cc1: 0.5

C11H15NO4S:

C=Cc1coc(S(C)(=O)=O)c1C(C)(C)/C=N\O: 0.0
C=Cc1coc(S(C)(=O)=O)c1C(C)(C)/C=N/O: 0.2

C7H12BNO4:

CC(C)[C@@H]1C(=O)NC(=O)[C@H]1B(O)O: 0.0
CC(C)[C@@H]1C(=O)NC(=O)[C@@H]1B(O)O: 1.8